**Isomers (calculated, gas phase, 298.15 K)**

C11H9NO (±0.6 kcal/mol)

{"isomer": "Oc1cccc(-c2ccccc2)n1", "enthalpy_above_the_lowest_of_these_kcal_per_mol": 0.0}
{"isomer": "Oc1ccncc1-c1ccccc1", "enthalpy_above_the_lowest_of_these_kcal_per_mol": 8.2}
{"isomer": "Oc1cnccc1-c1ccccc1", "enthalpy_above_the_lowest_of_these_kcal_per_mol": 10.8}
{"isomer": "Oc1ccc(-c2ccccc2)cn1", "enthalpy_above_the_lowest_of_these_kcal_per_mol": 1.8}
{"isomer": "Oc1ccc(-c2ccccc2)nc1", "enthalpy_above_the_lowest_of_these_kcal_per_mol": 10.3}

C9H8ClF3 (±0.6 kcal/mol)

{"isomer": "FC(F)(F)c1cccc(CCCl)c1", "enthalpy_above_the_lowest_of_these_kcal_per_mol": 3.1}
{"isomer": "FC(F)(F)Cc1cccc(CCl)c1", "enthalpy_above_the_lowest_of_these_kcal_per_mol": 0.7}
{"isomer": "FC(F)(F)CCc1cccc(Cl)c1", "enthalpy_above_the_lowest_of_these_kcal_per_mol": 0.0}

C2H2N4OS (±0.18 kcal/mol)

{"isomer": "O/N=C/c1nnsn1", "enthalpy_above_the_lowest_of_these_kcal_per_mol": 0.0}
{"isomer": "O/N=C\\c1nnsn1", "enthalpy_above_the_lowest_of_these_kcal_per_mol": 1.7}

C5H6F3N (±0.19 kcal/mol)

{"isomer": "C/N=C/C=C/C(F)(F)F", "enthalpy_above_the_lowest_of_these_kcal_per_mol": 0.0}
{"isomer": "C/N=C\\C=C\\C(F)(F)F", "enthalpy_above_the_lowest_of_these_kcal_per_mol": 4.3}
{"isomer": "C/N=C\\C=C/C(F)(F)F", "enthalpy_above_the_lowest_of_these_kcal_per_mol": 7.4}
{"isomer": "C/N=C/C=C\\C(F)(F)F", "enthalpy_above_the_lowest_of_these_kcal_per_mol": 2.3}